Calculated conformers (isolated molecules, atoms numbered as in the SMILES, hydrogens last, ±0.004 eV)

**COC(=O)[C@H]1CC[C@H]2CCCN[C@H]2C1**

conformer,shape,relative energy (eV)
1,C1-O2-C3-O4 -1°; O2-C3-C5-C6 156°; C3 on C5 equatorial; C9 on C8 axial; N12 on C13 equatorial; C7 on C8 equatorial; C14 on C13 axial,0.000
2,C1-O2-C3-O4 1°; O2-C3-C5-C6 75°; C3 on C5 equatorial; C9 on C8 axial; N12 on C13 equatorial; C7 on C8 equatorial; C14 on C13 axial,0.001
3,C1-O2-C3-O4 0°; O2-C3-C5-C6 6°; C3 on C5 equatorial; C9 on C8 axial; N12 on C13 equatorial; C7 on C8 equatorial; C14 on C13 axial,0.046
4,C1-O2-C3-O4 1°; O2-C3-C5-C6 83°,0.168

**COC(=O)[C@H]1CC[C@H]2CCCN[C@@H]2C1**

conformer,shape,relative energy (eV)
1,C1-O2-C3-O4 1°; O2-C3-C5-C6 -77°; C3 on C5 axial; C9 on C8 equatorial; N12 on C13 equatorial; C7 on C8 equatorial; C14 on C13 equatorial,0.000
2,C1-O2-C3-O4 1°; O2-C3-C5-C6 85°,0.107
3,C1-O2-C3-O4 -1°; O2-C3-C5-C6 161°,0.124
4,C1-O2-C3-O4 1°; O2-C3-C5-C6 87°,0.146
5,C1-O2-C3-O4 0°; O2-C3-C5-C6 -61°,0.150

**COC(=O)[C@H]1CC[C@@H]2CCCN[C@H]2C1**

conformer,shape,relative energy (eV)
1,C1-O2-C3-O4 -1°; O2-C3-C5-C6 165°; C3 on C5 equatorial; C9 on C8 equatorial; N12 on C13 equatorial; C7 on C8 equatorial; C14 on C13 equatorial,0.000
2,C1-O2-C3-O4 1°; O2-C3-C5-C6 70°; C3 on C5 equatorial; C9 on C8 equatorial; N12 on C13 equatorial; C7 on C8 equatorial; C14 on C13 equatorial,0.004
3,C1-O2-C3-O4 0°; O2-C3-C5-C6 -58°; C3 on C5 equatorial; C9 on C8 equatorial; N12 on C13 equatorial; C7 on C8 equatorial; C14 on C13 equatorial,0.027
4,C1-O2-C3-O4 1°; O2-C3-C5-C6 84°; C3 on C5 equatorial; C9 on C8 equatorial; N12 on C13 equatorial; C7 on C8 equatorial; C14 on C13 equatorial,0.034
5,C1-O2-C3-O4 -1°; O2-C3-C5-C6 139°; C3 on C5 equatorial; C9 on C8 equatorial; N12 on C13 equatorial; C7 on C8 equatorial; C14 on C13 equatorial,0.035